## Bond dissociation enthalpies (computed, gas phase, 298.15 K, ±1.9 kJ/mol)

### OCCCCCCCl

bond,radicals formed,bond dissociation enthalpy (kJ/mol)
C-Cl,[CH2]CCCCCO + [Cl] (chlorine atom),355.9
C-C,[CH2]O + [CH2]CCCCCl,360.5
C-C,[CH2]CCCCO + [CH2]Cl,370.8
C-C,[CH2]CO + [CH2]CCCCl,372.1
C-C,[CH2]CCCO + [CH2]CCl,372.6
C-C,[CH2]CCO + [CH2]CCCl,373.4
C-O,[OH] (hydroxyl radical) + [CH2]CCCCCCl,393.8
C-H,O[CH]CCCCCCl + [H] (hydrogen atom),397.3
C-H,OCCCCC[CH]Cl + [H] (hydrogen atom),407.2
C-H,OCCCC[CH]CCl + [H] (hydrogen atom),409.4
C-H,OCC[CH]CCCCl + [H] (hydrogen atom),413.0
C-H,OCCC[CH]CCCl + [H] (hydrogen atom),414.7
C-H,OC[CH]CCCCCl + [H] (hydrogen atom),417.1
O-H,[O]CCCCCCCl + [H] (hydrogen atom),438.1

### OCCCCCCS

bond,radicals formed,bond dissociation enthalpy (kJ/mol)
C-S,[CH2]CCCCCO + [SH] (sulfanyl radical),313.2
C-C,[CH2]CCCCO + [CH2]S,348.6
C-C,[CH2]O + [CH2]CCCCS,361.2
S-H,OCCCCCC[S] + [H] (hydrogen atom),365.6
C-C,[CH2]CCCO + [CH2]CS,369.8
C-C,[CH2]CCO + [CH2]CCS,372.2
C-C,[CH2]CO + [CH2]CCCS,373.1
C-O,[OH] (hydroxyl radical) + [CH2]CCCCCS,394.3
C-H,OCCCCC[CH]S + [H] (hydrogen atom),394.9
C-H,O[CH]CCCCCS + [H] (hydrogen atom),398.1
C-H,OCCC[CH]CCS + [H] (hydrogen atom),409.4
C-H,OCC[CH]CCCS + [H] (hydrogen atom),409.8
C-H,OCCCC[CH]CS + [H] (hydrogen atom),410.4
C-H,OC[CH]CCCCS + [H] (hydrogen atom),413.6
O-H,[O]CCCCCCS + [H] (hydrogen atom),440.1

### SCCCCCBr

bond,radicals formed,bond dissociation enthalpy (kJ/mol)
C-Br,[CH2]CCCCS + [Br] (bromine atom),298.5
C-S,[SH] (sulfanyl radical) + [CH2]CCCCBr,312.5
C-C,[CH2]S + [CH2]CCCBr,347.2
S-H,[S]CCCCCBr + [H] (hydrogen atom),362.9
C-C,[CH2]CCS + [CH2]CBr,364.1
C-C,[CH2]CS + [CH2]CCBr,369.9
C-C,[CH2]CCCS + [CH2]Br,375.4
C-H,S[CH]CCCCBr + [H] (hydrogen atom),393.0
C-H,SCCC[CH]CBr + [H] (hydrogen atom),402.2
C-H,SC[CH]CCCBr + [H] (hydrogen atom),407.9
C-H,SCCCC[CH]Br + [H] (hydrogen atom),413.1
C-H,SCC[CH]CCBr + [H] (hydrogen atom),413.9

### SCCCCCCl

bond,radicals formed,bond dissociation enthalpy (kJ/mol)
C-S,[SH] (sulfanyl radical) + [CH2]CCCCCl,312.4
C-C,[CH2]S + [CH2]CCCCl,347.2
C-Cl,[CH2]CCCCS + [Cl] (chlorine atom),355.8
S-H,[S]CCCCCCl + [H] (hydrogen atom),362.9
C-C,[CH2]CS + [CH2]CCCl,370.1
C-C,[CH2]CCCS + [CH2]Cl,370.4
C-C,[CH2]CCS + [CH2]CCl,371.8
C-H,S[CH]CCCCCl + [H] (hydrogen atom),392.3
C-H,SCCC[CH]CCl + [H] (hydrogen atom),405.8
C-H,SCCCC[CH]Cl + [H] (hydrogen atom),408.0
C-H,SC[CH]CCCCl + [H] (hydrogen atom),408.0
C-H,SCC[CH]CCCl + [H] (hydrogen atom),416.2

### BrCCCCBr

bond,radicals formed,bond dissociation enthalpy (kJ/mol)
C-Br,[Br] (bromine atom) + [CH2]CCCBr,299.9
C-C,[CH2]CBr + [CH2]CBr,359.2
C-C,[CH2]Br + [CH2]CCBr,379.0
C-H,BrC[CH]CCBr + [H] (hydrogen atom),404.4
C-H,Br[CH]CCCBr + [H] (hydrogen atom),413.0

### BrCCCCC1CC1

bond,radicals formed,bond dissociation enthalpy (kJ/mol)
C-Br,[Br] (bromine atom) + [CH2]CCCC1CC1,298.7
C-C,[CH2]CCBr + [CH2]C1CC1,362.1
C-C,[CH2]CBr + [CH2]CC1CC1,364.8
C-C,[CH2]Br + [CH2]CCC1CC1,375.7
C-H,BrC[CH]CCC1CC1 + [H] (hydrogen atom),400.7
C-H,BrCCC[CH]C1CC1 + [H] (hydrogen atom),406.2
C-C,[CH2]CCCBr + [CH]1CC1,410.5
C-H,Br[CH]CCCC1CC1 + [H] (hydrogen atom),411.9
C-H,BrCC[CH]CC1CC1 + [H] (hydrogen atom),415.1
C-H,BrCCCC[C]1CC1 + [H] (hydrogen atom),442.7
C-H,BrCCCCC1[CH]C1 + [H] (hydrogen atom),454.8

### C#CCCCCC(N)=O

bond,radicals formed,bond dissociation enthalpy (kJ/mol)
C-C,C#C[CH2] + [CH2]CCC(N)=O,331.3
C-C,C#CCC[CH2] + [CH2]C(N)=O,363.0
C-C,C#CCCC[CH2] + N[C]=O,367.1
C-H,C#C[CH]CCCC(N)=O + [H] (hydrogen atom),373.8
C-C,C#CC[CH2] + [CH2]CC(N)=O,379.7
C-H,C#CCCC[CH]C(N)=O + [H] (hydrogen atom),394.6
C-N,C#CCCCC[C]=O + [NH2] (amino radical),412.9
C-H,C#CCC[CH]CC(N)=O + [H] (hydrogen atom),416.2
C-H,C#CC[CH]CCC(N)=O + [H] (hydrogen atom),419.9
N-H,C#CCCCCC([NH])=O + [H] (hydrogen atom),470.3
C-C,[C]#C + [CH2]CCCC(N)=O,525.7
C-H,[C]#CCCCCC(N)=O + [H] (hydrogen atom),556.7

### C#CCCCCCC

bond,radicals formed,bond dissociation enthalpy (kJ/mol)
C-C,C#C[CH2] + [CH2]CCCC,327.3
C-C,C#CCCC[CH2] + [CH2]C (ethyl radical),368.8
C-C,C#CCC[CH2] + [CH2]CC,371.1
C-H,C#C[CH]CCCCC + [H] (hydrogen atom),371.6
C-C,C#CCCCC[CH2] + [CH3] (methyl radical),372.8
C-C,C#CC[CH2] + [CH2]CCC,375.0
C-H,C#CCCCC[CH]C + [H] (hydrogen atom),413.3
C-H,C#CCCC[CH]CC + [H] (hydrogen atom),414.1
C-H,C#CCC[CH]CCC + [H] (hydrogen atom),414.8
C-H,C#CC[CH]CCCC + [H] (hydrogen atom),418.2
C-H,C#CCCCCC[CH2] + [H] (hydrogen atom),422.9
C-C,[C]#C + [CH2]CCCCC,522.7
C-H,[C]#CCCCCCC + [H] (hydrogen atom),555.5